## Electron affinities of radicals, calculated (gas phase, 298.15 K, ±0.6 kcal/mol)

| radical | anion | electron affinity (kcal/mol) |
| --- | --- | --- |
| C#C[CH]C(=O)c1cccc(C(F)(F)F)c1 | C#C[CH-]C(=O)c1cccc(C(F)(F)F)c1 | 59.8 |
| COC(=O)[C](C(=O)O)c1ccccc1 | COC(=O)[C-](C(=O)O)c1ccccc1 | 70.6 |
| [C]#CCC(=O)c1cccc(C(F)(F)F)c1 | [C-]#CCC(=O)c1cccc(C(F)(F)F)c1 | 81.3 |
| COC(=O)C(C([O])=O)c1ccccc1 | COC(=O)C(C(=O)[O-])c1ccccc1 | 90.1 |